**Isomers (computed, gas phase, 298.15 K)**

C8H9NO3 (±0.5 kcal/mol):

| isomer | relative enthalpy (kcal/mol) |
| --- | --- |
| CC(=O)Oc1ncccc1CO | 0.0 |
| CC(=O)Oc1cccnc1CO | 3.0 |
| COC(=O)c1cccnc1CO | 3.9 |
| COc1ncccc1OC(C)=O | 6.0 |
| COC(=O)c1cccnc1OC | 8.3 |

C11H18O (±0.2 kcal/mol):

| isomer | relative enthalpy (kcal/mol) |
| --- | --- |
| C=CC[C@@H](C=C)OC/C=C/CC | 0.0 |
| C=CC[C@@H](C=C)OC/C=C\CC | 2.2 |